## Calculated reaction enthalpies from bond strengths (gas phase, 298.15 K, bond dissociation enthalpies in kcal/mol, from a machine-learned potential, ±0.5 kcal/mol)

CC(=O)CC(=O)C=O + BrBr (bromine) → CC(=O)Br + O=CC(=O)CBr: ΔH -7.6 kcal/mol
  broken: C-C in CC(=O)CC(=O)C=O 75.5, Br-Br in BrBr (bromine) 46.0
  formed: C-Br in CC(=O)Br 69.3, C-Br in O=CC(=O)CBr 59.8